Computed conformers (isolated molecules, atoms numbered as in the SMILES, hydrogens last, ±0.004 eV)

Cc1ccc(CC(O)(O)CCO)cc1:

conformer,shape,ΔE (eV)
1,C4-C5-C6-C7 -82°; C5-C6-C7-O8 65°; C6-C7-O8-H22 167°; C6-C7-O9-H23 58°; C6-C7-C10-C11 177°; hydrogen bond O8-H···O12 1.96 Å,0.000
2,C4-C5-C6-C7 -71°; C5-C6-C7-O8 -171°; C6-C7-O8-H22 -69°; C6-C7-O9-H23 -162°; C6-C7-C10-C11 -173°; hydrogen bond O9-H···O12 1.90 Å,0.007
3,C4-C5-C6-C7 -107°; C5-C6-C7-O8 172°; C6-C7-O8-H22 72°; C6-C7-O9-H23 163°; C6-C7-C10-C11 178°; hydrogen bond O9-H···O12 1.92 Å,0.016
4,C4-C5-C6-C7 -103°; C5-C6-C7-O8 -63°; C6-C7-O8-H22 -73°; C6-C7-O9-H23 -162°; C6-C7-C10-C11 -176°; hydrogen bond O9-H···O12 1.90 Å,0.027
5,C4-C5-C6-C7 -83°; C5-C6-C7-O8 -49°; C6-C7-O8-H22 46°; C6-C7-O9-H23 -166°; C6-C7-C10-C11 -58°; hydrogen bond O12-H···O9 2.01 Å,0.028

Cc1ccc(CC=C=CC(F)F)cc1:

conformer,shape,ΔE (eV)
1,C4-C5-C6-C7 -101°; C5-C6-C7-C8 -116°; C8-C9-C10-F11 124°,0.000
2,C4-C5-C6-C7 -97°; C5-C6-C7-C8 -112°; C8-C9-C10-F11 122°,0.001
3,C4-C5-C6-C7 -99°; C5-C6-C7-C8 -119°; C8-C9-C10-F11 124°,0.001
4,C4-C5-C6-C7 -122°; C5-C6-C7-C8 -114°; C8-C9-C10-F11 -127°,0.036

CS(=O)(=O)c1ccc(Oc2ccccc2)cc1:

conformer,shape,ΔE (eV)
1,C1-S2-C5-C6 -91°; C7-C8-O9-C10 -9°; C8-O9-C10-C11 105°,0.000
2,C1-S2-C5-C6 -91°; C7-C8-O9-C10 -17°; C8-O9-C10-C11 -66°,0.001
3,C1-S2-C5-C6 -90°; C7-C8-O9-C10 -163°; C8-O9-C10-C11 -123°,0.002
4,C1-S2-C5-C6 -90°; C7-C8-O9-C10 8°; C8-O9-C10-C11 -102°,0.002
5,C1-S2-C5-C6 -91°; C7-C8-O9-C10 11°; C8-O9-C10-C11 -108°,0.003